Proton affinities (calculated, isolated molecules, 298.15 K, from a machine-learned potential, ±0.5 kcal/mol)

OC=CC=NS:

ion formed	atom	proton affinity (kcal/mol)
OC=CC=[NH+]S	N	214.7
OC=CC=N[SH2+]	S	187.1

CCC=NCS(C)(=O)=O:

ion formed	atom	proton affinity (kcal/mol)
CCC=[NH+]CS(C)(=O)=O	N	216.8

CC(C)(C)c1cc(C#N)no1:

ion formed	atom	proton affinity (kcal/mol)
CC(C)(C)c1cc(C#N)[nH+]o1	N	197.0
CC(C)(C)c1cc(C#[NH+])no1	N	186.3